## Computed bond lengths and angles of C[Si](C)(C)OC(=O)c1nonc1SCC#N (isolated molecules, atoms numbered as in the SMILES, hydrogens last)

bond,length (Å)
C1-Si2,1.851
Si2-C3,1.852
Si2-C4,1.850
Si2-O5,1.712
O5-C6,1.316
C6=O7,1.211
C6-C8,1.478
C8:N9,1.304
N9:O10,1.353
O10:N11,1.382
N11:C12,1.305
C12-S13,1.735
S13-C14,1.813
C14-C15,1.459
C15#N16,1.156
C12:C8,1.427

angle,value (degrees)
C1-Si2-C3,112.8
C1-Si2-C4,112.3
C1-Si2-O5,108.6
C3-Si2-C4,112.1
C3-Si2-O5,108.4
C4-Si2-O5,102.0
Si2-O5-C6,122.6
O5-C6-O7,125.9
O5-C6-C8,114.3
O7-C6-C8,119.7
C6-C8-N9,125.0
C6-C8-C12,126.2
N9-C8-C12,108.8
C8-N9-O10,106.0